Computed isomers (gas phase, 298.15 K)

C13H15N7OS2 (±0.3 kcal/mol)

isomer: relative enthalpy (kcal/mol)
CSc1nnc(NC[C@H]([C@H](O)c2ccccc2)n2cnnn2)s1: 1.6
CSc1nnc(NC[C@H]([C@@H](O)c2ccccc2)n2cnnn2)s1: 0.0

C7H17N5O (±0.2 kcal/mol)

NN[C@H]1C[C@H](C=O)CN[C@H]1C(N)N: 1.4
NN[C@H]1C[C@@H](C=O)CN[C@H]1C(N)N: 0.0
NN[C@H]1C[C@H](C=O)CN[C@@H]1C(N)N: 2.5
NN[C@H]1C[C@@H](C=O)CN[C@@H]1C(N)N: 2.5

C10H16ClN3O2 (±0.3 kcal/mol)

C#CN[C@@]1(N(C)C)CC[C@](Cl)([N+](=O)[O-])CC1: 0.5
C#CN[C@@]1(N(C)C)CC[C@@](Cl)([N+](=O)[O-])CC1: 0.0

C12H12O4 (±0.3 kcal/mol)

COC(=O)/C=C\[C@H](C=O)Oc1ccccc1: 0.9
COC(=O)/C=C/[C@H](C=O)Oc1ccccc1: 0.0

C5H7NO5 (±0.5 kcal/mol)

C=CCCC(=O)OO[N+](=O)[O-]: 126.5
O=C(C/C=C/C[N+](=O)[O-])OO: 98.9
O=C(O)[C@H](C[N+](=O)[O-])[C@@H]1CO1: 51.8
COC(=O)[C@H](C=O)C[N+](=O)[O-]: 40.5
CC(=O)OOC(=O)CC(N)=O: 2.4
CC(=O)[C@H](C[N+](=O)[O-])C(=O)O: 23.0
O=CC[C@H](C[N+](=O)[O-])C(=O)O: 28.3
O=NC(CC(=O)O)CC(=O)O: 0.0
O=C(CC1CC1)OO[N+](=O)[O-]: 132.8
C=C(C)CC(=O)OO[N+](=O)[O-]: 124.1
CC(=O)C[C@H](C(=O)O)[N+](=O)[O-]: 24.9
O=C[C@H](CC(=O)O)C[N+](=O)[O-]: 28.1

C15H25NO6S (±0.3 kcal/mol)

CCO[C@]12[C@@H](C=O)CC[C@@H](C(C)=O)[C@@H]1C[C@@H](S(N)(=O)=O)C[C@H]2O: 0.1
CCO[C@@]12[C@@H](C=O)CC[C@H](C(C)=O)[C@H]1C[C@H](S(N)(=O)=O)C[C@H]2O: 0.0
CCO[C@]12[C@@H](O)C[C@@H](S(N)(=O)=O)C[C@H]1[C@H](C(C)=O)CC[C@@H]2C=O: 0.7
CCO[C@]12[C@@H](C=O)CC[C@@H](C(C)=O)[C@H]1C[C@H](S(N)(=O)=O)C[C@H]2O: 3.4

C14H22FNO2S (±0.3 kcal/mol)

O=C(O)[C@]12CCCC[C@@H]3CNCS[C@]31CC[C@H](F)C2: 11.0
O=C(O)[C@]12CCCC[C@H]3CNCS[C@@]31CC[C@@H](F)C2: 7.4
O=C(O)[C@]12CCCC[C@H]3CNCS[C@]31CC[C@H](F)C2: 0.0
O=C(O)[C@]12CCCC[C@H]3CNCS[C@]31CC[C@@H](F)C2: 0.7

C13H15NS (±0.2 kcal/mol)

CS/C=C/C=C\C=C/c1ccc(N)cc1: 3.1
CS/C=C/C=C/C=C/c1ccc(N)cc1: 0.1
CS/C=C/C=C/C=C\c1ccc(N)cc1: 2.5
CS/C=C/C=C\C=C\c1ccc(N)cc1: 0.0